Electron affinities of radicals (computed, gas phase, 298.15 K, from a machine-learned potential, ±0.4 kcal/mol)

radical	anion	electron affinity (kcal/mol)
[CH2]C(=O)C=NC	[CH2-]C(=O)C=NC	45.3
O=C([S])C=CCO	O=C([S-])C=CCO	75.0